Enthalpies of isomers, computed (gas phase, 298.15 K, ±0.3 kcal/mol):

**C13H13F3O2**

isomer: enthalpy above the lowest of these (kcal/mol)
- C=C(CO)CO/C=C\c1ccc(C(F)(F)F)cc1: 0.0
- C=C(CO)CO/C=C/c1ccc(C(F)(F)F)cc1: 0.3

**C12H18O**

- C=C[C@H](COC)C[C@@H](C#CC)C=C: 0.0
- C=C[C@H](COC)C[C@H](C#CC)C=C: 0.2